Enthalpies of isomers (calculated, gas phase, 298.15 K):

**C12H18F3NOS2 (±0.013 eV)**

| isomer | ΔH relative to the lowest isomer listed (eV) |
| --- | --- |
| OCC[C@@]12CSC[C@@]13CNCC[C@@]3(C(F)(F)F)CS2 | 0.000 |
| OCC[C@@]12CSC[C@@]13CNCC[C@]3(C(F)(F)F)CS2 | 0.181 |
| OCC[C@@]12CSC[C@]13CNCC[C@]3(C(F)(F)F)CS2 | 0.388 |
| OCC[C@@]12CSC[C@]13CNCC[C@@]3(C(F)(F)F)CS2 | 2.257 |

**C14H17NO (±0.011 eV)**

| isomer | ΔH relative to the lowest isomer listed (eV) |
| --- | --- |
| C#C[C@@]1(OCC)C[C@@H]2c3c[nH]cc3CC[C@@H]21 | 0.000 |
| C#C[C@@]1(OCC)C[C@H]2c3c[nH]cc3CC[C@H]21 | 0.020 |
| C#C[C@@]1(OCC)C[C@@H]2c3c[nH]cc3CC[C@H]21 | 0.410 |
| C#C[C@@]1(OCC)C[C@H]2c3c[nH]cc3CC[C@@H]21 | 0.491 |

**C15H28O3S2 (±0.013 eV)**

| isomer | ΔH relative to the lowest isomer listed (eV) |
| --- | --- |
| COCS[C@@H]1C[C@]2(CO)SCC[C@@H]2C[C@@H](CCO)[C@@H]1C | 0.000 |
| COCS[C@@H]1C[C@@]2(CO)SCC[C@H]2C[C@@H](CCO)[C@@H]1C | 0.075 |
| COCS[C@@H]1C[C@@]2(CO)SCC[C@H]2C[C@H](CCO)[C@H]1C | 0.191 |
| COCS[C@@H]1C[C@@]2(CO)SCC[C@@H]2C[C@H](CCO)[C@H]1C | 0.361 |

**C11H11NO4 (±0.011 eV)**

| isomer | ΔH relative to the lowest isomer listed (eV) |
| --- | --- |
| CC(=O)O/C=N\OC(=O)Cc1ccccc1 | 0.000 |
| CC(=O)O/C=N/OC(=O)Cc1ccccc1 | 0.049 |

**C10H13ClN2S2 (±0.011 eV)**

| isomer | ΔH relative to the lowest isomer listed (eV) |
| --- | --- |
| Cl[C@@H]1C[C@@H]1C#CN1SC[C@@H]2SCNC[C@H]21 | 0.000 |
| Cl[C@@H]1C[C@@H]1C#CN1SC[C@H]2SCNC[C@H]21 | 0.002 |
| Cl[C@@H]1C[C@@H]1C#CN1SC[C@@H]2SCNC[C@@H]21 | 0.041 |
| Cl[C@@H]1C[C@@H]1C#CN1SC[C@H]2SCNC[C@@H]21 | 0.068 |

**C10H12O2 (±0.01 eV)**

| isomer | ΔH relative to the lowest isomer listed (eV) |
| --- | --- |
| OCC/C=C/C=C/c1ccco1 | 0.000 |
| OCC/C=C\C=C\c1ccco1 | 0.041 |
| OCC/C=C/C=C\c1ccco1 | 0.075 |
| OCC/C=C\C=C/c1ccco1 | 0.126 |

**C6H7FO3 (±0.009 eV)**

| isomer | ΔH relative to the lowest isomer listed (eV) |
| --- | --- |
| O=C[C@@H](/C=C\C(=O)O)CF | 0.000 |
| O=C[C@@H](/C=C/C(=O)O)CF | 0.037 |

**C5H3F5N2O (±0.02 eV)**

| isomer | ΔH relative to the lowest isomer listed (eV) |
| --- | --- |
| FC(F)c1c[nH]c(OC(F)(F)F)n1 | 0.000 |
| FC(F)(F)OC(F)(F)c1ccn[nH]1 | 0.304 |
| FC(F)n1cncc1OC(F)(F)F | 0.333 |
| FC(F)n1nccc1OC(F)(F)F | 0.749 |